## Heats of reaction, calculated (isolated molecules, 298.15 K, ±0.7 kcal/mol)

reaction: ΔH (kcal/mol)
COP(OC)OC(Cl)NC(C)=O + hydrogen chloride, Cl -> COP(OC)OCNC(C)=O + chlorine, ClCl: 29.4
ethane, CC + COP(OC)OCNC=O -> COP(OC)OCNC(C)=O + methane, C: -9.3